Torsional energies, computed (isolated molecules, the rest relaxed at each angle, atoms numbered as in the SMILES, hydrogens last, from a machine-learned potential, ±0.4 kJ/mol):

FC(F)(F)c1ccc([C@@H]2CO2)[nH]1

| F1-C2-C5-C6 angle (degrees) | torsional energy (kJ/mol) |
| --- | --- |
| 0 | 0.0 |
| 15 | 0.2 |
| 30 | 0.7 |
| 45 | 1.5 |
| 60 | 2.1 |
| 75 | 1.4 |
| 90 | 0.5 |
| 105 | 0.0 |
| 120 | 0.0 |
| 135 | 0.2 |
| 150 | 0.7 |
| 165 | 1.5 |
| 180 | 2.1 |
| 195 | 1.4 |
| 210 | 0.4 |
| 225 | 0.0 |
| 240 | 0.0 |
| 255 | 0.2 |
| 270 | 0.7 |
| 285 | 1.5 |
| 300 | 2.1 |
| 315 | 1.4 |
| 330 | 0.4 |
| 345 | 0.0 |

C=CC(F)F

| C1-C2-C3-F4 angle (degrees) | torsional energy (kJ/mol) |
| --- | --- |
| 0 | 2.6 |
| 15 | 2.6 |
| 30 | 4.7 |
| 45 | 7.6 |
| 60 | 9.2 |
| 75 | 7.7 |
| 90 | 4.3 |
| 105 | 1.3 |
| 120 | 0.0 |
| 135 | 0.9 |
| 150 | 3.7 |
| 165 | 7.2 |
| 180 | 9.2 |
| 195 | 7.2 |
| 210 | 3.7 |
| 225 | 0.9 |
| 240 | 0.0 |
| 255 | 1.3 |
| 270 | 4.3 |
| 285 | 7.7 |
| 300 | 9.2 |
| 315 | 7.6 |
| 330 | 4.7 |
| 345 | 2.6 |

N[C@@H]1C=CC1

| H6-N1-C2-C3 angle (degrees) | torsional energy (kJ/mol) |
| --- | --- |
| 0 | 13.4 |
| 15 | 9.0 |
| 30 | 3.8 |
| 45 | 0.4 |
| 60 | 0.0 |
| 75 | 2.6 |
| 90 | 7.2 |
| 105 | 11.3 |
| 120 | 12.6 |
| 135 | 10.8 |
| 150 | 8.2 |
| 165 | 6.5 |
| 180 | 6.2 |
| 195 | 7.3 |
| 210 | 8.7 |
| 225 | 9.0 |
| 240 | 7.4 |
| 255 | 4.5 |
| 270 | 1.9 |
| 285 | 0.9 |
| 300 | 2.4 |
| 315 | 6.4 |
| 330 | 11.3 |
| 345 | 14.4 |

C[P@@H]C(N)=O

| C1-P2-C3-N4 angle (degrees) | torsional energy (kJ/mol) |
| --- | --- |
| 0 | 10.2 |
| 15 | 14.0 |
| 30 | 17.8 |
| 45 | 19.0 |
| 60 | 17.2 |
| 75 | 13.7 |
| 90 | 9.8 |
| 105 | 6.0 |
| 120 | 2.8 |
| 135 | 0.8 |
| 150 | 0.2 |
| 165 | 0.0 |
| 180 | 0.3 |
| 195 | 1.2 |
| 210 | 2.9 |
| 225 | 5.0 |
| 240 | 6.8 |
| 255 | 8.2 |
| 270 | 9.1 |
| 285 | 9.4 |
| 300 | 8.8 |
| 315 | 7.3 |
| 330 | 6.4 |
| 345 | 7.5 |

C=C=CNC(C)=O

| C2-C3-N4-C5 angle (degrees) | torsional energy (kJ/mol) |
| --- | --- |
| 0 | 13.5 |
| 15 | 14.1 |
| 30 | 15.7 |
| 45 | 18.1 |
| 60 | 21.0 |
| 75 | 23.9 |
| 90 | 24.2 |
| 105 | 19.7 |
| 120 | 13.9 |
| 135 | 8.4 |
| 150 | 3.9 |
| 165 | 1.0 |
| 180 | 0.0 |
| 195 | 1.0 |
| 210 | 3.9 |
| 225 | 8.4 |
| 240 | 13.9 |
| 255 | 19.7 |
| 270 | 24.2 |
| 285 | 23.9 |
| 300 | 21.0 |
| 315 | 18.1 |
| 330 | 15.7 |
| 345 | 14.1 |